**Bond strengths (calculated, isolated molecules, 298.15 K, ±2 kJ/mol)**

Brc1ccc(-c2ccncc2)o1

bond: radicals formed | bond dissociation enthalpy (kJ/mol)
C-C: Brc1cc[c]o1 + [c]1ccncc1 | 535
C-H: Brc1[c]cc(-c2ccncc2)o1 + hydrogen atom ([H]) | 508
C-H: Brc1c[c]c(-c2ccncc2)o1 + hydrogen atom ([H]) | 501
C-H: Brc1ccc(-c2[c]cncc2)o1 + hydrogen atom ([H]) | 474
C-H: Brc1ccc(-c2c[c]ncc2)o1 + hydrogen atom ([H]) | 450
C-Br: bromine atom ([Br]) + [c]1ccc(-c2ccncc2)o1 | 360

Brc1ccc(Br)o1

C-H: Brc1[c]cc(Br)o1 + hydrogen atom ([H]) | 507
C-Br: bromine atom ([Br]) + Brc1cc[c]o1 | 360

Brc1ccc(Cc2ccccc2)o1

C-H: Brc1[c]cc(Cc2ccccc2)o1 + hydrogen atom ([H]) | 503
C-H: Brc1c[c]c(Cc2ccccc2)o1 + hydrogen atom ([H]) | 501
C-H: Brc1ccc(Cc2c[c]ccc2)o1 + hydrogen atom ([H]) | 471
C-H: Brc1ccc(Cc2cc[c]cc2)o1 + hydrogen atom ([H]) | 470
C-H: Brc1ccc(Cc2[c]cccc2)o1 + hydrogen atom ([H]) | 470
C-C: Brc1cc[c]o1 + benzyl radical ([CH2]c1ccccc1) | 420
C-C: [CH2]c1ccc(Br)o1 + phenyl radical ([c]1ccccc1) | 363
C-Br: bromine atom ([Br]) + [c]1ccc(Cc2ccccc2)o1 | 358
C-H: Brc1ccc([CH]c2ccccc2)o1 + hydrogen atom ([H]) | 326

2-bromofuran (Brc1ccco1)

C-H: Brc1[c]cco1 + hydrogen atom ([H]) | 507
C-H: Brc1cc[c]o1 + hydrogen atom ([H]) | 504
C-H: Brc1c[c]co1 + hydrogen atom ([H]) | 502
C-Br: bromine atom ([Br]) + [c]1ccco1 | 360